Calculated reaction energies (gas phase, 298.15 K, ±0.5 kcal/mol):

{"reaction": "NCC(CC(F)F)N=O + ClCl ⇌ NCC(N=O)C(Cl)C(F)F + Cl", "type": "chlorination of a saturated carbon", "reaction_enthalpy_kcal_per_mol": -25.1, "gibbs_energy_of_reaction_kcal_per_mol": -24.3}
{"reaction": "NCCN=O + C ⇌ CCN=O + CN", "type": "exchange of groups with methane", "reaction_enthalpy_kcal_per_mol": 4.0, "gibbs_energy_of_reaction_kcal_per_mol": 2.3}
{"reaction": "O=CCC(CCO)N=O + OO ⇌ O=NC(CCO)CC(=O)O + O", "type": "oxidation of the C(=O)-H group with hydrogen peroxide", "reaction_enthalpy_kcal_per_mol": -87.7, "gibbs_energy_of_reaction_kcal_per_mol": -86.5}
{"reaction": "O=CCCN=O + NO ⇌ O=NCCC=NO + O", "type": "oxime formation", "reaction_enthalpy_kcal_per_mol": -12.4, "gibbs_energy_of_reaction_kcal_per_mol": -10.5}
{"reaction": "O=NC(CO)CCO ⇌ O=CCC(CO)N=O + [H][H]", "type": "loss of hydrogen from the alcohol", "reaction_enthalpy_kcal_per_mol": 17.7, "gibbs_energy_of_reaction_kcal_per_mol": 9.5}
{"reaction": "O=NC(O)CCCO + ClCl ⇌ O=NC(O)C(Cl)CCO + Cl", "type": "chlorination of a saturated carbon", "reaction_enthalpy_kcal_per_mol": -27.5, "gibbs_energy_of_reaction_kcal_per_mol": -27.5}
{"reaction": "O=NC(S)C[SiH3] + ClCl ⇌ O=NC(S)C([SiH3])Cl + Cl", "type": "chlorination of a saturated carbon", "reaction_enthalpy_kcal_per_mol": -25.5, "gibbs_energy_of_reaction_kcal_per_mol": -24.5}
{"reaction": "O=NCCC(=O)O + ClCl ⇌ O=NCC(Cl)C(=O)O + Cl", "type": "chlorination of a saturated carbon", "reaction_enthalpy_kcal_per_mol": -23.8, "gibbs_energy_of_reaction_kcal_per_mol": -23.2}